Isomers (computed, gas phase, 298.15 K)

**C10H20N2O2 (±0.2 kcal/mol)**

isomer: relative enthalpy (kcal/mol)
ON[C@@H]1CC[C@@H]2[C@@H](O)CCC[C@H]2NC1: 0.0
ON[C@@H]1CC[C@H]2[C@@H](O)CCC[C@H]2NC1: 0.4
ON[C@@H]1CC[C@H]2[C@H](CCC[C@@H]2O)NC1: 0.6
ON[C@@H]1CC[C@@H]2[C@H](O)CCC[C@@H]2NC1: 1.1

**C17H15N3O2 (±0.3 kcal/mol)**

C#Cc1cc(C(=O)OC)cc(/C=C(/C)c2nnccc2C)n1: 0.0
C#Cc1cc(C(=O)OC)cc(/C=C(\C)c2nnccc2C)n1: 2.7

**C9H10F2N4O (±0.3 kcal/mol)**

N#C[C@@]1(C(F)F)CC[C@H]1[C@@H](O)c1ncn[nH]1: 0.0
N#C[C@@]1(C(F)F)CC[C@H]1[C@H](O)c1ncn[nH]1: 0.6
N#C[C@@]1(C(F)F)CC[C@@H]1[C@H](O)c1ncn[nH]1: 2.2
N#C[C@@]1(C(F)F)CC[C@@H]1[C@@H](O)c1ncn[nH]1: 2.4

**C8H14O (±0.19 kcal/mol)**

CC(C)[C@@H]1O[C@H]1C1CC1: 0.0
CC(C)[C@@H]1O[C@@H]1C1CC1: 1.5

**C8H11F3O2 (±0.6 kcal/mol)**

CC(=O)O[C@@H]1CCC[C@H]1C(F)(F)F: 0.0
CC(=O)CC[C@@H](CC=O)C(F)(F)F: 15.0

**C6H11BN2O4 (±0.2 kcal/mol)**

CN(C)[C@@H]1C(=O)NC(=O)[C@@H]1B(O)O: 0.0
CN(C)[C@@H]1C(=O)NC(=O)[C@H]1B(O)O: 0.9

**C9H10BrNO (±0.2 kcal/mol)**

Nc1ccc(/C=C\OCBr)cc1: 0.0
Nc1ccc(/C=C/OCBr)cc1: 0.3

**C6H9NO2 (±0.4 kcal/mol)**

C[C@@H]1CC(=O)N(C=O)C1: 0.0
O=CN1CCCCC1=O: 2.1
CC(=O)[C@@H]1CCC(=O)N1: 4.7
O=C[C@@H]1CCNC(=O)C1: 11.2
CN1C[C@@H](C=O)CC1=O: 14.6
CC(=O)C[C@@H]1CNC1=O: 22.5
O=C1CC[C@@H]([C@H]2CO2)N1: 32.3
O=C1N[C@@H](C2CC2)[C@@H]1O: 47.3